Bond dissociation enthalpies (computed, gas phase, 298.15 K, some bonds left out, ±0.02 eV):

CC(C)CNC(=O)OCBr:

bond	radicals formed	bond dissociation enthalpy (eV)
N-H	CC(C)C[N]C(=O)OCBr + hydrogen atom, [H]	4.719
C-N	CC(C)C[NH] + O=[C]OCBr	4.509
C-H	[CH2]C(C)CNC(=O)OCBr + hydrogen atom, [H]	4.427
C-H	CC(C)CNC(=O)O[CH]Br + hydrogen atom, [H]	4.309
C-N	[CH2]C(C)C + [NH]C(=O)OCBr	4.296
C-H	C[C](C)CNC(=O)OCBr + hydrogen atom, [H]	4.249
C-H	CC(C)[CH]NC(=O)OCBr + hydrogen atom, [H]	4.213
C-O	CC(C)CN[C]=O + [O]CBr	4.192
C-C	methyl radical, [CH3] + C[CH]CNC(=O)OCBr	3.887
C-O	CC(C)CNC([O])=O + [CH2]Br	3.784
C-C	isopropyl radical, C[CH]C + [CH2]NC(=O)OCBr	3.609
C-Br	[CH2]OC(=O)NCC(C)C + bromine atom, [Br]	2.981

CP(C)c1ncccc1F:

bond	radicals formed	bond dissociation enthalpy (eV)
C-F	CP(C)c1[c]cccn1 + fluorine atom, [F]	5.448
C-H	CP(C)c1ncc[c]c1F + hydrogen atom, [H]	4.954
C-H	CP(C)c1nc[c]cc1F + hydrogen atom, [H]	4.910
C-H	CP(C)c1n[c]ccc1F + hydrogen atom, [H]	4.686
C-H	[CH2]P(C)c1ncccc1F + hydrogen atom, [H]	4.249
C-P	C[P]C + Fc1[c]nccc1	3.532
C-P	methyl radical, [CH3] + C[P]c1ncccc1F	3.085

CN(C)CSC[N+](=O)[O-]:

bond	radicals formed	bond dissociation enthalpy (eV)
C-H	[CH2]N(C)CSC[N+](=O)[O-] + hydrogen atom, [H]	3.991
C-H	CN(C)[CH]SC[N+](=O)[O-] + hydrogen atom, [H]	3.853
C-H	CN(C)CS[CH][N+](=O)[O-] + hydrogen atom, [H]	3.851
C-N	methyl radical, [CH3] + C[N]CSC[N+](=O)[O-]	3.493
C-N	C[N]C + [CH2]SC[N+](=O)[O-]	3.317
C-S	CN(C)C[S] + [CH2][N+](=O)[O-]	3.152
C-S	[CH2]N(C)C + O=[N+]([O-])C[S]	3.044
C-N	[CH2]SCN(C)C + O=[N+][O-]	2.295

NS(=O)(=O)c1ccc2nsnc2c1:

bond	radicals formed	bond dissociation enthalpy (eV)
C-H	NS(=O)(=O)c1[c]c2nsnc2cc1 + hydrogen atom, [H]	5.072
C-H	NS(=O)(=O)c1c[c]c2nsnc2c1 + hydrogen atom, [H]	4.997
C-H	NS(=O)(=O)c1[c]cc2nsnc2c1 + hydrogen atom, [H]	4.968
N-H	[NH]S(=O)(=O)c1ccc2nsnc2c1 + hydrogen atom, [H]	4.618
C-S	N[S](=O)=O + [c]1ccc2nsnc2c1	3.643
N-S	amino radical, [NH2] + O=[S](=O)c1ccc2nsnc2c1	3.355

NCc1ccc(Br)cn1:

bond	radicals formed	bond dissociation enthalpy (eV)
C-H	NCc1c[c]c(Br)cn1 + hydrogen atom, [H]	4.903
C-H	NCc1[c]cc(Br)cn1 + hydrogen atom, [H]	4.900
C-H	NCc1ccc(Br)[c]n1 + hydrogen atom, [H]	4.695
N-H	[NH]Cc1ccc(Br)cn1 + hydrogen atom, [H]	4.315
C-C	[CH2]N + Brc1cc[c]nc1	4.037
C-Br	NCc1cc[c]cn1 + bromine atom, [Br]	3.562
C-H	N[CH]c1ccc(Br)cn1 + hydrogen atom, [H]	3.301
C-N	amino radical, [NH2] + [CH2]c1ccc(Br)cn1	3.236

O=[N+]([O-])c1cc2ccc(Br)cc2o1:

bond	radicals formed	bond dissociation enthalpy (eV)
C-H	O=[N+]([O-])c1[c]c2ccc(Br)cc2o1 + hydrogen atom, [H]	5.306
C-H	O=[N+]([O-])c1cc2ccc(Br)[c]c2o1 + hydrogen atom, [H]	5.077
C-H	O=[N+]([O-])c1cc2c[c]c(Br)cc2o1 + hydrogen atom, [H]	4.978
C-H	O=[N+]([O-])c1cc2[c]cc(Br)cc2o1 + hydrogen atom, [H]	4.957
C-Br	O=[N+]([O-])c1cc2cc[c]cc2o1 + bromine atom, [Br]	3.535
C-N	O=[N+][O-] + Brc1ccc2c[c]oc2c1	3.216

N#CCBCS:

bond	radicals formed	bond dissociation enthalpy (eV)
C-C	[C]#N + [CH2]BCS	4.861
B-H	N#CC[B]CS + hydrogen atom, [H]	4.574
C-B	[BH]CC#N + [CH2]S	4.300
C-H	N#C[CH]BCS + hydrogen atom, [H]	3.661
C-H	N#CCB[CH]S + hydrogen atom, [H]	3.363
C-S	[CH2]BCC#N + sulfanyl radical, [SH]	2.841

CCN=CCCl:

bond	radicals formed	bond dissociation enthalpy (eV)
C-H	[CH2]CN=CCCl + hydrogen atom, [H]	4.438
C-H	CCN=[C]CCl + hydrogen atom, [H]	4.290
C-C	[CH]=NCC + [CH2]Cl	3.791
C-H	CCN=C[CH]Cl + hydrogen atom, [H]	3.777
C-H	C[CH]N=CCCl + hydrogen atom, [H]	3.684
C-C	methyl radical, [CH3] + [CH2]N=CCCl	3.398
C-N	ethyl radical, [CH2]C + [N]=CCCl	3.329
C-Cl	[CH2]C=NCC + chlorine atom, [Cl]	3.133